Bonds broken and formed (calculated, gas phase, 298.15 K, bond dissociation enthalpies in kJ/mol, machine-learned potential, ±1.9 kJ/mol)

NC1COOC1 + chloromethane, CCl -> methane, C + NC1(Cl)COOC1
Broken: H-C in NC1COOC1 394, C-Cl in chloromethane, CCl 350
Formed: H-C in methane, C 438, C-Cl in NC1(Cl)COOC1 342
ΔH = 744 - 780 = -36 kJ/mol

N#Cc1cccnc1F + hydrogen chloride, Cl -> N#Cc1cccnc1Cl + hydrogen fluoride, F
Broken: C-F in N#Cc1cccnc1F 525, Cl-H in hydrogen chloride, Cl 431
Formed: C-Cl in N#Cc1cccnc1Cl 386, F-H in hydrogen fluoride, F 570
ΔH = 956 - 956 = 0 kJ/mol

N=CCCF + bromine, BrBr -> N=CBr + FCCBr
Broken: C-C in N=CCCF 376, Br-Br in bromine, BrBr 192
Formed: C-Br in N=CBr 298, C-Br in FCCBr 293
ΔH = 568 - 591 = -23 kJ/mol